**Isomers of C17H18O (calculated, gas phase, 298.15 K, from a machine-learned potential, ±0.8 kcal/mol)**

isomer	ΔH relative to the lowest isomer listed (kcal/mol)
CC(C)c1cccc(C(=O)Cc2ccccc2)c1	2.2
CCc1cccc(C(=O)CCc2ccccc2)c1	2.4
c1ccc(C[C@H]2C[C@@H](c3ccccc3)CO2)cc1	12.0
Cc1ccc(/C=C\OCc2ccc(C)cc2)cc1	23.4
O=C(CCc1ccccc1)CCc1ccccc1	4.6
CC(C)CC(=O)c1cccc(-c2ccccc2)c1	0.0
c1ccc(C[C@H]2CO[C@@H](c3ccccc3)C2)cc1	12.9
c1ccc([C@H]2CCC[C@@H](c3ccccc3)O2)cc1	8.8
O=CC[C@H](CCc1ccccc1)c1ccccc1	11.1
Cc1ccc([C@H](C=O)CCc2ccccc2)cc1	8.3
CC(=O)C[C@H](c1ccccc1)c1ccc(C)cc1	3.1
CCCC(=O)c1cccc(Cc2ccccc2)c1	3.2